## Calculated proton affinities (gas phase, 298.15 K, machine-learned potential, ±0.5 kcal/mol)

### CC(c1cnccn1)C1CCCCOC1Nc1cnccn1

{"ion_formed": "CC(c1cnccn1)C1CCCCOC1Nc1cncc[nH+]1", "atom": "N", "proton_affinity_kcal_per_mol": 232.1}
{"ion_formed": "CC(c1cncc[nH+]1)C1CCCCOC1Nc1cnccn1", "atom": "N", "proton_affinity_kcal_per_mol": 227.1}
{"ion_formed": "CC(c1cnccn1)C1CCCCOC1Nc1c[nH+]ccn1", "atom": "N", "proton_affinity_kcal_per_mol": 226.5}
{"ion_formed": "CC(c1cnccn1)C1CCCCOC1[NH2+]c1cnccn1", "atom": "N", "proton_affinity_kcal_per_mol": 222.3}
{"ion_formed": "CC(c1c[nH+]ccn1)C1CCCCOC1Nc1cnccn1", "atom": "N", "proton_affinity_kcal_per_mol": 221.0}

### COc1ccc(-c2ccnc(CCl)n2)cc1

{"ion_formed": "COc1ccc(-c2cc[nH+]c(CCl)n2)cc1", "atom": "N", "proton_affinity_kcal_per_mol": 228.6}
{"ion_formed": "COc1ccc(-c2ccnc(CCl)[nH+]2)cc1", "atom": "N", "proton_affinity_kcal_per_mol": 226.9}
{"ion_formed": "C[OH+]c1ccc(-c2ccnc(CCl)n2)cc1", "atom": "O", "proton_affinity_kcal_per_mol": 184.8}

### OCc1cccnc1C1CC1

{"ion_formed": "OCc1ccc[nH+]c1C1CC1", "atom": "N", "proton_affinity_kcal_per_mol": 229.7}
{"ion_formed": "[OH2+]Cc1cccnc1C1CC1", "atom": "O", "proton_affinity_kcal_per_mol": 194.9}

### N#Cc1ccnc(F)n1

{"ion_formed": "N#Cc1cc[nH+]c(F)n1", "atom": "N", "proton_affinity_kcal_per_mol": 192.1}
{"ion_formed": "N#Cc1ccnc(F)[nH+]1", "atom": "N", "proton_affinity_kcal_per_mol": 190.3}
{"ion_formed": "[NH+]#Cc1ccnc(F)n1", "atom": "N", "proton_affinity_kcal_per_mol": 178.5}

### c1nsc2c1CNCC2

{"ion_formed": "c1nsc2c1C[NH2+]CC2", "atom": "N", "proton_affinity_kcal_per_mol": 219.1}
{"ion_formed": "c1[nH+]sc2c1CNCC2", "atom": "N", "proton_affinity_kcal_per_mol": 218.6}

### COCN=CCO

{"ion_formed": "COC[NH+]=CCO", "atom": "N", "proton_affinity_kcal_per_mol": 223.9}
{"ion_formed": "C[OH+]CN=CCO", "atom": "O", "proton_affinity_kcal_per_mol": 192.1}

### O=Cc1cc(C=O)cc(CO)c1

{"ion_formed": "O=Cc1cc(C=[OH+])cc(CO)c1", "atom": "O", "proton_affinity_kcal_per_mol": 198.2}
{"ion_formed": "O=Cc1cc(C=O)cc(C[OH2+])c1", "atom": "O", "proton_affinity_kcal_per_mol": 183.0}

### COCNS(=O)(=O)CF

{"ion_formed": "C[OH+]CNS(=O)(=O)CF", "atom": "O", "proton_affinity_kcal_per_mol": 194.8}

### NC(=O)CNS(=O)(=O)c1cccc(C(N)=O)c1

{"ion_formed": "NC(=O)CNS(=O)(=O)c1cccc(C(N)=[OH+])c1", "atom": "O", "proton_affinity_kcal_per_mol": 219.5}
{"ion_formed": "NC(=O)c1cccc(S(=O)(=O)NCC(N)=[OH+])c1", "atom": "O", "proton_affinity_kcal_per_mol": 214.1}

### NCCNS(=O)(=O)CCl

{"ion_formed": "[NH3+]CCNS(=O)(=O)CCl", "atom": "N", "proton_affinity_kcal_per_mol": 222.8}

### CN(c1ccc2ccccc2c1)C1CSCSC1

{"ion_formed": "CN(c1ccc2ccccc2c1)C1CSC[SH+]C1", "atom": "S", "proton_affinity_kcal_per_mol": 202.4}